# Calculated enthalpies of isomers (gas phase, 298.15 K)

## C11H15FN2O (±1 kJ/mol)

isomer: relative enthalpy (kJ/mol)
- CCO[C@H]1c2cnccc2NCC[C@@H]1F: 2
- CCO[C@H]1c2cnccc2NCC[C@H]1F: 0

## C9H20NOP (±0.9 kJ/mol)

- CC[P@](C)[C@H]1C[C@H](OC)CCN1: 3
- CC[P@](C)[C@@H]1C[C@@H](OC)CCN1: 2
- CC[P@](C)[C@H]1C[C@@H](OC)CCN1: 0
- CC[P@](C)[C@@H]1C[C@H](OC)CCN1: 0

## C7H11FO (±0.8 kJ/mol)

- CC(=O)[C@H]1CCC[C@H]1F: 3
- CC(=O)[C@H]1CCC[C@@H]1F: 0

## C12H11NO2 (±3 kJ/mol)

- C#CC[C@](O)(OC)c1ccc(C#N)cc1: 63
- CC#CCC(O)(O)c1ccc(C#N)cc1: 0

## C13H14O2 (±1 kJ/mol)

- CC(=O)CC(=O)/C=C\c1ccc(C)cc1: 23
- CC(=O)CC(=O)/C=C/c1ccc(C)cc1: 0

## C3H5F (±0.9 kJ/mol)

- fluorocyclopropane, FC1CC1: 60
- C=C(C)F: 0